Isomers, calculated (isolated molecules, 298.15 K)

**C12H11NO3 (±3 kJ/mol)**

| isomer | enthalpy above the lowest of these (kJ/mol) |
| --- | --- |
| CC(=O)Oc1coc(Cc2ccccc2)n1 | 0 |
| O=C(O)Cc1cc(Cc2ccccc2)on1 | 53 |
| CC(=O)Oc1cc(-c2ccc(C)cc2)no1 | 88 |
| CC(=O)Oc1cc(Cc2ccccc2)no1 | 102 |
| CC(=O)Oc1cc(Cc2ccccc2)on1 | 103 |
| COC(=O)c1cc(Cc2ccccc2)no1 | 113 |
| CC(=O)Cc1cc(Oc2ccccc2)on1 | 164 |
| COc1ccc(-c2cc([C@H]3CO3)on2)cc1 | 281 |

**C15H19NO (±1.1 kJ/mol)**

| isomer | enthalpy above the lowest of these (kJ/mol) |
| --- | --- |
| C=CC/C=C/CO[C@H](C=C)c1ccc(N)cc1 | 0 |
| C=CC/C=C\CO[C@H](C=C)c1ccc(N)cc1 | 5 |

**C9H14F3NOS (±1 kJ/mol)**

| isomer | enthalpy above the lowest of these (kJ/mol) |
| --- | --- |
| CC[C@]1(NC(=O)CSC)C[C@H]1C(F)(F)F | 0 |
| CC[C@]1(NC(=O)CSC)C[C@@H]1C(F)(F)F | 5 |

**C7H11NO3S (±0.9 kJ/mol)**

| isomer | enthalpy above the lowest of these (kJ/mol) |
| --- | --- |
| C=C(/C=C/S(C)(=O)=O)NC(C)=O | 0 |
| C=C(/C=C\S(C)(=O)=O)NC(C)=O | 2 |

**C14H23NO2S (±3 kJ/mol)**

| isomer | enthalpy above the lowest of these (kJ/mol) |
| --- | --- |
| CC(C)CNS(=O)(=O)c1cccc(C(C)(C)C)c1 | 0 |
| OCCc1cc[nH]c1OC[C@H]1CCCCSCC1 | 111 |
| C(=C\[C@H]1NCC[C@H]2CCCO[C@H]21)/[C@H]1CCSCO1 | 125 |

**C10H7BrF3NO (±1.1 kJ/mol)**

| isomer | enthalpy above the lowest of these (kJ/mol) |
| --- | --- |
| O=C1N[C@H](c2ccc(C(F)(F)F)cc2)[C@H]1Br | 0 |
| O=C1N[C@H](c2ccc(C(F)(F)F)cc2)[C@@H]1Br | 2 |

**C7H10O4 (±0.9 kJ/mol)**

| isomer | enthalpy above the lowest of these (kJ/mol) |
| --- | --- |
| CC(=O)C/C(O)=C/CC(=O)O | 0 |
| CC(=O)C/C(O)=C\CC(=O)O | 4 |

**C12H18N2O3S (±1.2 kJ/mol)**

| isomer | enthalpy above the lowest of these (kJ/mol) |
| --- | --- |
| O=S(=O)(Nc1cocn1)[C@]12CCCCC[C@H]1CC2 | 0 |
| O=S(=O)(Nc1cocn1)[C@]12CCCCC[C@@H]1CC2 | 18 |